# Computed deprotonation enthalpies (isolated molecules, 298.15 K, from a machine-learned potential, ±2 kJ/mol)

## Oc1ccc(C(F)(F)F)nc1

| ion formed | atom | deprotonation enthalpy (kJ/mol) |
| --- | --- | --- |
| [O-]c1ccc(C(F)(F)F)nc1 | O | 1386 |

## CC(O)=Cc1ccc(F)cc1

| ion formed | atom | deprotonation enthalpy (kJ/mol) |
| --- | --- | --- |
| CC([O-])=Cc1ccc(F)cc1 | O | 1425 |

## C=CCC(O)C=CC(=O)C(C)C

| ion formed | atom | deprotonation enthalpy (kJ/mol) |
| --- | --- | --- |
| C=CCC(O)C=CC(=O)[C-](C)C | C | 1476 |
| C=CCC([O-])C=CC(=O)C(C)C | O | 1510 |